## Computed conformers (isolated molecules, atoms numbered as in the SMILES, hydrogens last, ±0.4 kJ/mol)

### C(=C/[C@H]1CCCCS1)/C1CCCC1

conformer: shape | ΔE (kJ/mol)
1: C1-C2-C3-C4 -63°; C2-C1-C9-C10 -124°; C2 on C3 equatorial | 0.0
2: C1-C2-C3-C4 107°; C2-C1-C9-C10 -125°; C2 on C3 axial | 0.2
3: C1-C2-C3-C4 154°; C2-C1-C9-C10 -25°; C2 on C3 equatorial | 5.1
4: C1-C2-C3-C4 16°; C2-C1-C9-C10 -129°; C2 on C3 axial | 11.4
5: C1-C2-C3-C4 138°; C2-C1-C9-C10 -116° | 11.5

### CS(=O)(=O)c1c[nH]c2cc(C(=O)O)ccc12

1: C1-S2-C5-C6 102°; C9-C10-C11-O12 -1°; C10-C11-O13-H23 -180° | 0.0
2: C1-S2-C5-C6 101°; C9-C10-C11-O12 -180°; C10-C11-O13-H23 -180° | 1.0
3: C1-S2-C5-C6 -99°; C9-C10-C11-O12 19°; C10-C11-O13-H23 7° | 24.5